# Computed effects of one substituent (isolated molecules, 298.15 K, ±0.02 eV)

## Bond dissociation enthalpy

substituent: molecule | product | bond dissociation enthalpy (eV)
amino: CN(CN)C(=O)CC1CC1 | CN([CH]N)C(=O)CC1CC1 + [H] | 4.009
hydroxy: CN(CO)C(=O)CC1CC1 | CN([CH]O)C(=O)CC1CC1 + [H] | 4.018
H: CN(C)C(=O)CC1CC1 | [CH2]N(C)C(=O)CC1CC1 + [H] | 4.037
nitro: CN(C[N+](=O)[O-])C(=O)CC1CC1 | CN([CH][N+](=O)[O-])C(=O)CC1CC1 + [H] | 4.076
carbamoyl: CN(CC(N)=O)C(=O)CC1CC1 | CN([CH]C(N)=O)C(=O)CC1CC1 + [H] | 4.089
methoxy: COCN(C)C(=O)CC1CC1 | CO[CH]N(C)C(=O)CC1CC1 + [H] | 4.096
mercapto: CN(CS)C(=O)CC1CC1 | CN([CH]S)C(=O)CC1CC1 + [H] | 4.114
chloro: CN(CCl)C(=O)CC1CC1 | CN([CH]Cl)C(=O)CC1CC1 + [H] | 4.159
cyanomethyl: CN(CCC#N)C(=O)CC1CC1 | CN([CH]CC#N)C(=O)CC1CC1 + [H] | 4.169
tert-butyl: CN(CC(C)(C)C)C(=O)CC1CC1 | CN([CH]C(C)(C)C)C(=O)CC1CC1 + [H] | 4.178
benzyl: CN(CCc1ccccc1)C(=O)CC1CC1 | CN([CH]Cc1ccccc1)C(=O)CC1CC1 + [H] | 4.206
fluoro: CN(CF)C(=O)CC1CC1 | CN([CH]F)C(=O)CC1CC1 + [H] | 4.280

fluoro: O=C(NCF)c1ccccc1 | O=[C]c1ccccc1 + [NH]CF | 4.109
carbamoyl: NC(=O)CNC(=O)c1ccccc1 | [NH]CC(N)=O + O=[C]c1ccccc1 | 4.152
H: CNC(=O)c1ccccc1 | C[NH] + O=[C]c1ccccc1 | 4.160
ethyl: CCCNC(=O)c1ccccc1 | CCC[NH] + O=[C]c1ccccc1 | 4.168
ethynyl: C#CCNC(=O)c1ccccc1 | C#CC[NH] + O=[C]c1ccccc1 | 4.169
mercapto: O=C(NCS)c1ccccc1 | O=[C]c1ccccc1 + [NH]CS | 4.175
amino: NCNC(=O)c1ccccc1 | [NH]CN + O=[C]c1ccccc1 | 4.182
methoxycarbonyl: COC(=O)CNC(=O)c1ccccc1 | COC(=O)C[NH] + O=[C]c1ccccc1 | 4.198
aminomethyl: NCCNC(=O)c1ccccc1 | [NH]CCN + O=[C]c1ccccc1 | 4.205
formyl: O=CCNC(=O)c1ccccc1 | [NH]CC=O + O=[C]c1ccccc1 | 4.218
acetyl: CC(=O)CNC(=O)c1ccccc1 | CC(=O)C[NH] + O=[C]c1ccccc1 | 4.228
methylsulfonyl: CS(=O)(=O)CNC(=O)c1ccccc1 | CS(=O)(=O)C[NH] + O=[C]c1ccccc1 | 4.243

## Proton affinity

substituent: molecule | product | proton affinity (eV)
cyanomethyl: N#CCCN=C=N | N#CCCN=C=[NH2+] | 8.852
methoxy: COCN=C=N | COCN=C=[NH2+] | 8.995
4-(trifluoromethyl)phenyl: N=C=NCc1ccc(C(F)(F)F)cc1 | [NH2+]=C=NCc1ccc(C(F)(F)F)cc1 | 8.996
4-chlorophenyl: N=C=NCc1ccc(Cl)cc1 | [NH2+]=C=NCc1ccc(Cl)cc1 | 9.093
methoxycarbonyl: COC(=O)CN=C=N | COC(=O)CN=C=[NH2+] | 9.093
4-fluorophenyl: N=C=NCc1ccc(F)cc1 | [NH2+]=C=NCc1ccc(F)cc1 | 9.106
2-thienyl: N=C=NCc1cccs1 | [NH2+]=C=NCc1cccs1 | 9.119
methyl: CCN=C=N | CCN=C=[NH2+] | 9.163
phenyl: N=C=NCc1ccccc1 | [NH2+]=C=NCc1ccccc1 | 9.192
4-methylphenyl: Cc1ccc(CN=C=N)cc1 | Cc1ccc(CN=C=[NH2+])cc1 | 9.251
tert-butyl: CC(C)(C)CN=C=N | CC(C)(C)CN=C=[NH2+] | 9.259
trimethylsilyl: C[Si](C)(C)CN=C=N | C[Si](C)(C)CN=C=[NH2+] | 9.436